**Computed reaction energies (gas phase, 298.15 K, ±0.8 kcal/mol)**

reaction	heat of reaction (kcal/mol)	Gibbs energy of reaction (kcal/mol)
O=C(Br)C(=O)Cc1ccccc1 + nitric acid (O[N+](=O)[O-]) ⇌ O=C(Br)C(=O)Cc1ccccc1[N+](=O)[O-] + water (O)	-28.2	-26.1
O=C(Br)C(=O)Cc1ccccc1 + hydrogen chloride (Cl) ⇌ O=C(Cl)C(=O)Cc1ccccc1 + hydrogen bromide (Br)	1.1	1.0
O=C(Br)C(=O)Cc1ccccc1 + hydroxylamine (NO) ⇌ O=C(Br)C(Cc1ccccc1)=NO + water (O)	-14.4	-12.3
O=C(Br)C(=O)Cc1ccccc1 + methylamine (CN) ⇌ CN=C(Cc1ccccc1)C(=O)Br + water (O)	-4.3	-2.5
O=C(Br)C(=O)Cc1ccccc1 + chlorine (ClCl) ⇌ O=C(Br)C(=O)Cc1ccc(Cl)cc1 + hydrogen chloride (Cl)	-29.0	-28.4
O=C(Br)C(=O)Cc1ccccc1 + hydrogen cyanide (C#N) ⇌ N#CC(O)(Cc1ccccc1)C(=O)Br	-12.5	-1.1
O=C(Br)C(=O)Cc1ccccc1 + water (O) ⇌ O=C(Br)C(O)(O)Cc1ccccc1	-10.3	1.4
O=C(Br)C(=O)Cc1ccccc1 + methane (C) ⇌ CC(=O)C(=O)Br + toluene (Cc1ccccc1)	2.1	-1.4